## Electron affinities of radicals, computed (isolated molecules, 298.15 K, from a machine-learned potential, ±0.6 kcal/mol)

| radical | anion | electron affinity (kcal/mol) |
| --- | --- | --- |
| CC(=O)[C]1CC(Cc2ccccc2)C(=O)O1 | CC(=O)[C-]1CC(Cc2ccccc2)C(=O)O1 | 41.5 |
| CC(=O)C1C[C](Cc2ccccc2)C(=O)O1 | CC(=O)C1C[C-](Cc2ccccc2)C(=O)O1 | 49.5 |
| [CH2]C(=O)C1CC(Cc2ccccc2)C(=O)O1 | [CH2-]C(=O)C1CC(Cc2ccccc2)C(=O)O1 | 56.8 |